Tautomers (computed, gas phase, 298.15 K, ±1.2 to 3 kJ/mol):

{"tautomer_a": "O=C1CC(c2ccncc2)CO1", "tautomer_b": "OC1=CC(c2ccncc2)CO1", "delta_h_a_to_b_kj_per_mol": 95.3, "delta_g_a_to_b_kj_per_mol": 94.0}
{"tautomer_a": "O=C1CCCO1", "tautomer_b": "OC1=CCCO1", "delta_h_a_to_b_kj_per_mol": 102.3, "delta_g_a_to_b_kj_per_mol": 100.8}
{"tautomer_a": "O=C1OCC(B(O)O)C1O", "tautomer_b": "OB(O)C1COC(O)=C1O", "delta_h_a_to_b_kj_per_mol": 113.2, "delta_g_a_to_b_kj_per_mol": 111.3}
{"tautomer_a": "O=C1OCC(B(O)O)C1O", "tautomer_b": "OB(O)C1=C(O)C(O)OC1", "delta_h_a_to_b_kj_per_mol": 68.9, "delta_g_a_to_b_kj_per_mol": 68.8}
{"tautomer_a": "O=C1OCC(B(O)O)C1O", "tautomer_b": "O=C1C(O)OCC1B(O)O", "delta_h_a_to_b_kj_per_mol": 47.5, "delta_g_a_to_b_kj_per_mol": 48.3}
{"tautomer_a": "O=C1OCC(Br)C1c1ccco1", "tautomer_b": "OC1=C(c2ccco2)C(Br)CO1", "delta_h_a_to_b_kj_per_mol": 50.4, "delta_g_a_to_b_kj_per_mol": 50.8}
{"tautomer_a": "O=C1OCC(C(F)(F)F)C1Oc1ccccc1", "tautomer_b": "OC1=C(Oc2ccccc2)C(C(F)(F)F)CO1", "delta_h_a_to_b_kj_per_mol": 92.3, "delta_g_a_to_b_kj_per_mol": 90.9}
{"tautomer_a": "O=C1OCC(C(F)F)C1C(F)F", "tautomer_b": "OC1=C(C(F)F)C(C(F)F)CO1", "delta_h_a_to_b_kj_per_mol": 84.6, "delta_g_a_to_b_kj_per_mol": 82.3}